Molecules in contact (calculated, gas phase, best geometry found, against the relaxed molecules far apart, ±0.4 kJ/mol):

pair: binding energy (kJ/mol)
O=C(Cl)CCF with CC=O (acetaldehyde): 25.3
C#C/C(C)=N/C with CC (ethane): 11.1
FC(F)F (fluoroform) with CSSC (dimethyl disulfide): 11.8
C[C@@H](Br)N=O with Cl (hydrogen chloride): 14.2
OB(O)[C@@H](O)Cl with Fc1ccccc1 (fluorobenzene): 18.6
O (water) with CC(N)=O (acetamide): 42.8
Oc1ccon1 with C#C (acetylene): 22.7
CC(=S)C=O with COC (dimethyl ether): 22.9
C#C[N+](=O)[O-] with F (hydrogen fluoride): 23.0
OCCC1=CC1 with Fc1ccccc1 (fluorobenzene): 19.6
O=CCC=S with C#N (hydrogen cyanide): 19.5
FC(F)CCl with CS (methanethiol): 13.1